## Computed enthalpies of isomers of C11H18O (gas phase, 298.15 K, ±0.2 kcal/mol)

isomer: relative enthalpy (kcal/mol)
CC(=O)C/C=C(\C(C)C)C1CC1: 0.0
CC(=O)C/C=C(/C(C)C)C1CC1: 0.2